Bond lengths and angles of C=C/C=C(\C(=O)[SiH3])C(F)(F)F, calculated (gas phase, atoms numbered as in the SMILES, hydrogens last)

bond: length (Å)
C1=C2: 1.340
C2-C3: 1.449
C3=C4: 1.348
C4-C5: 1.497
C5=O6: 1.223
C5-Si7: 1.932
C4-C8: 1.499
C8-F9: 1.347
C8-F10: 1.341
C8-F11: 1.332
C1-H12: 1.082
C1-H13: 1.080
C2-H14: 1.078
C3-H15: 1.084
Si7-H16: 1.474
Si7-H17: 1.469
Si7-H18: 1.472

angle: value (degrees)
C1-C2-C3: 120.2
C2-C3-C4: 127.5
C3-C4-C5: 124.7
C3-C4-C8: 119.1
C5-C4-C8: 116.1
C4-C5-O6: 120.1
C4-C5-Si7: 124.0
O6-C5-Si7: 115.8
C4-C8-F9: 111.2
C4-C8-F10: 111.1
C4-C8-F11: 113.6
F9-C8-F10: 106.4
F9-C8-F11: 107.1
F10-C8-F11: 107.2